**Computed geometry (gas phase, Å, at the energy minimum)**

32
C10H14ClFN4O2
H 0.09 1.89 -5.25
H -1.32 -0.31 3.21
C 0.91 1.62 -3.17
C -0.89 -1.72 1.67
H 0.11 -2.67 4.08
O -0.37 -2.81 1.65
H 1.00 -1.79 -0.12
F 0.84 0.39 1.84
H -1.77 -0.59 0.09
O -1.89 -2.18 3.86
H -0.47 -1.33 5.10
C -1.75 -1.25 2.84
N 1.74 2.40 -2.48
C 0.77 0.10 -1.16
C -0.22 0.61 0.91
Cl -1.39 0.28 -2.85
C 0.21 -1.20 -0.58
H -0.28 -1.81 -1.33
C 0.39 0.33 -2.62
H -2.74 -1.03 2.45
H 0.76 -0.50 -3.21
H 2.61 4.14 -3.06
N 1.41 3.34 -4.49
H 0.80 1.99 -0.24
C 0.70 2.21 -4.43
H -0.96 -3.00 5.45
N 0.24 1.15 -0.30
C -0.73 -2.30 4.66
H -0.91 1.28 1.42
C -0.77 -0.75 0.51
N 2.00 3.39 -3.31
H 1.87 0.09 -1.15
SMILES: COCC(=O)[C@@H]1C[C@@H]([C@@H](Cl)c2cn[nH]n2)N[C@@H]1F